# Tautomers, calculated (isolated molecules, 298.15 K, ±2 kJ/mol)

tautomer A	tautomer B	ΔH (A to B) (kJ/mol)	ΔG (A to B) (kJ/mol)	B at equilibrium (%)
OCc1cccc2ccc(O)cc12	O=C1C=Cc2cccc(CO)c2C1	41.5	38.0	<1
OCc1cccc2ccc(S)cc12	OCc1cccc2c1CC(=S)C=C2	68.7	68.1	<1
Oc1ccc2cccc(-c3ccccc3)c2c1	O=C1C=Cc2cccc(-c3ccccc3)c2C1	40.0	36.5	<1
Oc1ccc2cccc(C3CC3)c2c1	O=C1C=Cc2cccc(C3CC3)c2C1	36.0	33.3	<1
Oc1ccc2cccc(Cl)c2c1	O=C1C=Cc2cccc(Cl)c2C1	37.6	35.0	<1
Oc1ccc2cccc(F)c2c1	O=C1C=Cc2cccc(F)c2C1	37.5	34.7	<1
Oc1ccc2cccc(S)c2c1	O=C1C=Cc2cccc(S)c2C1	34.8	33.1	<1
Oc1ccc2ccccc2c1	O=C1C=Cc2ccccc2C1	35.3	32.7	<1
Oc1cccc2ccc(S)cc12	Oc1cccc2c1CC(=S)C=C2	64.3	64.6	<1
Sc1ccc2cccc(C3CC3)c2c1	S=C1C=Cc2cccc(C3CC3)c2C1	64.1	64.7	<1
Sc1ccc2cccc(Cl)c2c1	S=C1C=Cc2cccc(Cl)c2C1	64.8	65.2	<1
Sc1ccc2cccc(S)c2c1	S=C1C=Cc2cccc(S)c2C1	61.9	62.4	<1